Calculated geometry (gas phase, Å, at the energy minimum)

32
C11H20O
C 0.4207 2.3540 -1.0734
H -1.4305 2.9295 -0.1513
H 0.5353 1.3944 0.8602
C 0.5830 -0.1546 -0.6765
C 1.8030 -1.5668 1.0482
C 0.9267 1.2464 -0.1503
H -1.9807 0.8582 0.6822
C -1.9114 1.2732 -1.4095
H -2.9389 1.5834 -1.6083
H 0.2899 -3.0755 0.9213
H -2.8473 -0.3079 -0.2779
H -1.3283 3.2948 -1.8594
C 0.4892 -2.1705 1.5104
H 2.6174 -2.2817 1.1934
H -1.5810 -1.6287 1.6189
C 1.6980 -1.1734 -0.4205
H -0.4544 -0.3281 1.9574
H 1.4957 -2.0733 -1.0101
H 2.6484 -0.7720 -0.7769
H -0.9891 -1.5732 -0.7713
C -1.9282 0.2806 -0.2459
H 0.8695 3.3050 -0.7777
H 2.0201 -0.6937 1.6693
H 0.7833 2.1440 -2.0844
C -0.6370 -1.1827 1.2991
H 2.0129 1.3374 -0.0710
C -1.0938 2.5317 -1.1137
H -1.5566 0.7927 -2.3256
C -0.7523 -0.7021 -0.1487
H 0.4916 -0.0659 -1.7632
H 1.2439 -3.0798 3.0595
O 0.5008 -2.4956 2.8959

Structure: O[C@@H]1CC[C@@H]2CCCCC[C@@H]2C1

32
C11H20O
O 1.9669 3.5558 0.4630
H 2.3037 3.5583 1.3612
H -1.0973 0.7670 -0.7909
C 0.7987 0.8124 -1.7667
H 1.3149 -0.4613 0.5627
H 1.8880 2.6783 -1.9871
C -1.8895 -1.7806 -0.7176
H -0.7532 -2.5336 2.4804
H -2.5544 -0.9392 -0.5077
H -0.7900 -1.1115 -2.4330
C -0.5148 -0.5611 1.6435
C 1.7073 2.2068 0.0919
C -0.6170 -1.2269 -1.3606
C -0.1950 0.1403 -0.8189
H 1.1478 1.5190 2.0499
H 0.2673 2.8556 -1.3262
C 0.7271 1.5379 1.0399
H -2.6310 -2.6415 1.0957
H 0.2086 -1.9394 -1.2616
C -0.5936 -2.0820 1.4998
H -1.5156 -0.1182 1.6175
H 1.7047 0.1994 -1.8252
C -1.6815 -2.5993 0.5578
H 2.6459 1.6369 0.0958
H -0.1817 2.1463 1.0808
H 0.3772 0.8422 -2.7733
H -2.4209 -2.4049 -1.4374
H -1.4391 -3.6295 0.2886
C 0.3795 0.1147 0.6020
C 1.1586 2.2226 -1.3170
H -0.1046 -0.3245 2.6281
H 0.3830 -2.4403 1.1645

Structure: O[C@@H]1CC[C@H]2CCCCC[C@@H]2C1